Calculated conformers (isolated molecules, atoms numbered as in the SMILES, hydrogens last, machine-learned potential, ±0.1 kcal/mol)

**NC(=O)c1c[nH]c(O[C@H]2CCNC2)c1**

conformer	shape	energy above the lowest (kcal/mol)
1	H15-N1-C2-O3 -161°; N1-C2-C4-C5 -174°; N6-C7-O8-C9 -178°; C7-O8-C9-C10 169°	0.00
2	H15-N1-C2-O3 11°; N1-C2-C4-C5 -13°; N6-C7-O8-C9 180°; C7-O8-C9-C10 74°	0.10
3	H15-N1-C2-O3 -12°; N1-C2-C4-C5 -172°; N6-C7-O8-C9 -179°; C7-O8-C9-C10 77°	0.49
4	H15-N1-C2-O3 -12°; N1-C2-C4-C5 -171°; N6-C7-O8-C9 180°; C7-O8-C9-C10 76°	0.52
5	H15-N1-C2-O3 -11°; N1-C2-C4-C5 12°; N6-C7-O8-C9 178°; C7-O8-C9-C10 175°	1.00

**CS[C@H]1CC[C@H](C(=O)OCN)[C@](SC)(C(=O)O)C1**

conformer	shape	energy above the lowest (kcal/mol)
1	C1-S2-C3-C4 -66°; C5-C6-C7-O8 -87°; C6-C7-O9-C10 -178°; C7-O9-C10-N11 -72°; O9-C10-N11-H30 -130°; S2 on C3 equatorial; C7 on C6 equatorial; S13 on C12 equatorial; C15 on C12 axial; hydrogen bond O17-H···O8 1.64 Å	0.00
2	C1-S2-C3-C4 -62°; C5-C6-C7-O8 -96°; C6-C7-O9-C10 -175°; C7-O9-C10-N11 -74°; O9-C10-N11-H30 65°; S2 on C3 equatorial; C7 on C6 equatorial; S13 on C12 equatorial; C15 on C12 axial	0.71
3	C1-S2-C3-C4 72°; C5-C6-C7-O8 -97°; C6-C7-O9-C10 -177°; C7-O9-C10-N11 -178°; O9-C10-N11-H30 -61°; S2 on C3 equatorial; C7 on C6 equatorial; S13 on C12 equatorial; C15 on C12 axial	1.96
4	C1-S2-C3-C4 68°; C5-C6-C7-O8 171°; C6-C7-O9-C10 -176°; C7-O9-C10-N11 177°; O9-C10-N11-H30 -60°; S2 on C3 equatorial; C7 on C6 equatorial; S13 on C12 equatorial; C15 on C12 axial	2.01
5	C1-S2-C3-C4 85°; C5-C6-C7-O8 -109°; C6-C7-O9-C10 -180°; C7-O9-C10-N11 179°; O9-C10-N11-H30 -124°; S2 on C3 axial; C7 on C6 axial; S13 on C12 axial; C15 on C12 equatorial	2.30

**CS[C@H]1CC[C@@H](C(=O)OCN)[C@](SC)(C(=O)O)C1**

conformer	shape	energy above the lowest (kcal/mol)
1	C1-S2-C3-C4 168°; C5-C6-C7-O8 -120°; C6-C7-O9-C10 178°; C7-O9-C10-N11 -71°; O9-C10-N11-H30 -57°; S2 on C3 equatorial; C7 on C6 axial; S13 on C12 equatorial; C15 on C12 axial	0.00
2	C1-S2-C3-C4 168°; C5-C6-C7-O8 54°; C6-C7-O9-C10 -178°; C7-O9-C10-N11 178°; O9-C10-N11-H30 61°; S2 on C3 equatorial; C7 on C6 axial; S13 on C12 equatorial; C15 on C12 axial	0.09
3	C1-S2-C3-C4 168°; C5-C6-C7-O8 -118°; C6-C7-O9-C10 177°; C7-O9-C10-N11 -177°; O9-C10-N11-H30 -62°; S2 on C3 equatorial; C7 on C6 axial; S13 on C12 equatorial; C15 on C12 axial	0.38
4	C1-S2-C3-C4 -59°; C5-C6-C7-O8 -120°; C6-C7-O9-C10 179°; C7-O9-C10-N11 -71°; O9-C10-N11-H30 -58°; S2 on C3 equatorial; C7 on C6 axial; S13 on C12 equatorial; C15 on C12 axial	1.50
5	C1-S2-C3-C4 69°; C5-C6-C7-O8 -106°; C6-C7-O9-C10 179°; C7-O9-C10-N11 74°; O9-C10-N11-H30 -65°; S2 on C3 equatorial; C7 on C6 axial; S13 on C12 equatorial; C15 on C12 axial	1.90

**CS[C@H]1CC[C@@H](C(=O)OCN)[C@@](SC)(C(=O)O)C1**

conformer	shape	energy above the lowest (kcal/mol)
1	C1-S2-C3-C4 171°; C5-C6-C7-O8 114°; C6-C7-O9-C10 177°; C7-O9-C10-N11 -70°; O9-C10-N11-H30 -136°; S2 on C3 equatorial; C7 on C6 axial; S13 on C12 axial; C15 on C12 equatorial	0.00
2	C1-S2-C3-C4 170°; C5-C6-C7-O8 -71°; C6-C7-O9-C10 178°; C7-O9-C10-N11 -177°; O9-C10-N11-H30 61°; S2 on C3 equatorial; C7 on C6 axial; S13 on C12 axial; C15 on C12 equatorial	1.50
3	C1-S2-C3-C4 70°; C5-C6-C7-O8 117°; C6-C7-O9-C10 -179°; C7-O9-C10-N11 180°; O9-C10-N11-H30 -109°; S2 on C3 equatorial; C7 on C6 axial; S13 on C12 axial; C15 on C12 equatorial	2.53
4	C1-S2-C3-C4 69°; C5-C6-C7-O8 105°; C6-C7-O9-C10 179°; C7-O9-C10-N11 -175°; O9-C10-N11-H30 -106°; S2 on C3 equatorial; C7 on C6 axial; S13 on C12 axial; C15 on C12 equatorial	3.38
5	C1-S2-C3-C4 72°; C5-C6-C7-O8 86°; C6-C7-O9-C10 176°; C7-O9-C10-N11 -72°; O9-C10-N11-H30 65°	3.68